## Computed isomers (gas phase, 298.15 K)

### C6H9F3N2O (±0.2 kcal/mol)

isomer: relative enthalpy (kcal/mol)
CN(C)/C=N/C(=O)CC(F)(F)F: 0.0
CN(C)/C=N\C(=O)CC(F)(F)F: 5.5

### C6H9NO4S (±0.2 kcal/mol)

C[S@](=O)[C@@H]1CC[C@@H]([N+](=O)[O-])C1=O: 0.0
C[S@](=O)[C@H]1CC[C@@H]([N+](=O)[O-])C1=O: 1.1
C[S@](=O)[C@H]1CC[C@H]([N+](=O)[O-])C1=O: 1.2
C[S@](=O)[C@@H]1CC[C@H]([N+](=O)[O-])C1=O: 2.2

### C15H20N2O (±0.3 kcal/mol)

C=C[C@]1(C(C)=O)[C@H](N)Cc2ccccc2[C@H]1CN: 0.0
C=C[C@@]1(C(C)=O)[C@@H](CN)c2ccccc2C[C@H]1N: 2.6
C=C[C@]1(C(C)=O)[C@@H](N)Cc2ccccc2[C@@H]1CN: 2.6
C=C[C@]1(C(C)=O)[C@@H](CN)c2ccccc2C[C@H]1N: 2.9

### C4H9NO4S (±0.5 kcal/mol)

CS(=O)(=O)[C@H](N)CC(=O)O: 0.0
CCS(=O)(=O)NCC(=O)O: 0.4
CS(=O)(=O)CNC(=O)CO: 10.4
COC(=O)[C@H](N)S(C)(=O)=O: 14.6
CS(=O)(=O)C[C@](N)(O)C=O: 19.1
CC(=O)CNS(=O)(=O)CO: 19.6
CC(=O)ONCS(C)(=O)=O: 44.0
CS(=O)(=O)CCC[N+](=O)[O-]: 74.6

### C13H11F3O2 (±0.3 kcal/mol)

C=C(/C=C/c1ccc(C(F)(F)F)cc1)OC(C)=O: 0.0
C=C(/C=C\c1ccc(C(F)(F)F)cc1)OC(C)=O: 1.9

### C4H5FO3 (±0.18 kcal/mol)

O=C(O)/C=C(\O)CF: 0.0
O=C(O)/C=C(/O)CF: 6.0

### C5H8O2S (±0.18 kcal/mol)

CC(=O)OC/C=C\S: 0.0
CC(=O)OC/C=C/S: 0.5

### C6H11NO3S (±0.5 kcal/mol)

CC(=O)N[C@H](CS)OC(C)=O: 0.0
CSCC(=O)N(C)CC(=O)O: 8.2
C[C@H](O[C@@H]1CCSO1)C(N)=O: 28.5
CO[C@H]1COCS[C@@H]1C(N)=O: 33.1
COC(=O)C/N=C(\CS)OC: 35.5
COC[C@H]1C(=O)N[C@@H]1[S@](C)=O: 59.8